**Conformers, computed (gas phase, atoms numbered as in the SMILES, hydrogens last, ±0.1 kcal/mol)**

NS(=O)(=O)c1ccncc1N(C(=O)O)[C@H](F)OC(=O)[C@@H]1CCCO1

conformer: shape | relative energy (kcal/mol)
1: H25-N1-S2-O3 59°; N1-S2-C5-C6 -94°; C9-C10-N11-C12 112°; C10-N11-C12-O13 -1°; N11-C12-O14-H30 -178°; hydrogen bond N1-H···O13 1.95 Å | 0.00
2: H25-N1-S2-O3 139°; N1-S2-C5-C6 135°; C9-C10-N11-C12 -82°; C10-N11-C12-O13 -177°; N11-C12-O14-H30 180°; hydrogen bond N1-H···O24 1.98 Å | 1.78
3: H25-N1-S2-O3 -15°; N1-S2-C5-C6 -120°; C9-C10-N11-C12 81°; C10-N11-C12-O13 2°; N11-C12-O14-H30 179° | 4.41
4: H25-N1-S2-O3 -142°; N1-S2-C5-C6 -134°; C9-C10-N11-C12 90°; C10-N11-C12-O13 -13°; N11-C12-O14-H30 -25°; hydrogen bond O14-H···O19 1.78 Å | 6.34
5: H25-N1-S2-O3 -175°; N1-S2-C5-C6 -71°; C9-C10-N11-C12 -109°; C10-N11-C12-O13 4°; N11-C12-O14-H30 178°; hydrogen bond N1-H···O19 1.95 Å | 6.99

NS(=O)(=O)c1ccncc1NC(=O)N[C@H]1CCc2nscc2N1

1: H24-N1-S2-O3 -41°; N1-S2-C5-C6 -94°; C9-C10-N11-C12 126°; C10-N11-C12-O13 -5°; N11-C12-N14-C15 -26°; hydrogen bond N1-H···O13 1.86 Å | 0.00
2: H24-N1-S2-O3 114°; N1-S2-C5-C6 -106°; C9-C10-N11-C12 21°; C10-N11-C12-O13 6°; N11-C12-N14-C15 173°; hydrogen bond N11-H···O4 1.95 Å | 1.58
3: H24-N1-S2-O3 169°; N1-S2-C5-C6 -89°; C9-C10-N11-C12 129°; C10-N11-C12-O13 -5°; N11-C12-N14-C15 -26°; hydrogen bond N1-H···O13 1.94 Å | 1.85
4: H24-N1-S2-O3 18°; N1-S2-C5-C6 107°; C9-C10-N11-C12 -23°; C10-N11-C12-O13 -3°; N11-C12-N14-C15 -172°; hydrogen bond N11-H···O4 1.96 Å | 2.95
5: H24-N1-S2-O3 96°; N1-S2-C5-C6 87°; C9-C10-N11-C12 -129°; C10-N11-C12-O13 8°; N11-C12-N14-C15 172°; hydrogen bond N1-H···O13 1.96 Å | 4.19

NS(=O)(=O)c1ccnnc1

1: H11-N1-S2-O3 129°; N1-S2-C5-C6 -102° | 0.00
2: H11-N1-S2-O3 -45°; N1-S2-C5-C6 -98° | 0.34

15
NS(=O)(=O)c1ccnnc1 conformer 1, 0.00 kcal/mol
N 0.24 0.55 -2.34
S -0.94 0.64 -1.21
O -1.93 -0.34 -1.51
O -1.24 2.01 -1.02
C -0.12 0.09 0.26
C -0.32 -1.18 0.75
C 0.37 -1.50 1.92
N 1.18 -0.66 2.56
N 1.34 0.58 2.09
C 0.71 0.95 0.98
H 0.45 1.45 -2.74
H 0.07 -0.18 -3.02
H -0.97 -1.88 0.25
H 0.28 -2.48 2.37
H 0.88 1.97 0.66

15
NS(=O)(=O)c1ccnnc1 conformer 2, 0.34 kcal/mol
N -2.15 0.66 1.13
S -1.14 -0.61 1.16
O -1.83 -1.69 0.54
O -0.62 -0.67 2.48
C 0.22 -0.20 0.10
C 0.27 -0.65 -1.20
C 1.38 -0.25 -1.94
N 2.36 0.51 -1.47
N 2.31 0.93 -0.20
C 1.28 0.58 0.56
H -2.62 0.82 0.25
H -1.80 1.50 1.58
H -0.50 -1.29 -1.61
H 1.50 -0.56 -2.97
H 1.32 0.93 1.59

NS(=O)(=O)c1ccnnc1C(=O)Nc1ccccc1

1: H20-N1-S2-O3 -37°; N1-S2-C5-C6 -119°; N9-C10-C11-O12 155°; C10-C11-N13-C14 178°; C11-N13-C14-C15 -174°; hydrogen bond N1-H···O12 1.92 Å | 0.00
2: H20-N1-S2-O3 164°; N1-S2-C5-C6 -117°; N9-C10-C11-O12 164°; C10-C11-N13-C14 177°; C11-N13-C14-C15 12°; hydrogen bond N1-H···O12 2.03 Å; hydrogen bond N13-H···N9 2.07 Å | 0.94

NS(=O)(=O)c1ccno1

1: H10-N1-S2-O3 -44°; N1-S2-C5-C6 123° | 0.00
2: H10-N1-S2-O3 -3°; N1-S2-C5-C6 -119° | 0.41
3: H10-N1-S2-O3 -179°; N1-S2-C5-C6 180° | 1.46
4: H10-N1-S2-O3 -3°; N1-S2-C5-C6 1° | 2.15

13
NS(=O)(=O)c1ccno1 conformer 1, 0.00 kcal/mol
N -1.10 -1.57 -1.40
S -1.36 -0.10 -0.78
O -2.52 -0.19 0.02
O -1.21 0.84 -1.84
C -0.00 0.22 0.29
C 0.91 1.22 0.30
C 1.71 0.90 1.42
N 1.32 -0.20 2.02
O 0.22 -0.64 1.30
H -1.21 -2.32 -0.74
H -0.30 -1.64 -2.01
H 0.98 2.05 -0.39
H 2.57 1.43 1.82

13
NS(=O)(=O)c1ccno1 conformer 2, 0.41 kcal/mol
N -1.01 -0.31 2.02
S -1.02 -0.94 0.52
O -0.62 -2.30 0.62
O -2.20 -0.53 -0.14
C 0.27 -0.07 -0.29
C 0.23 0.74 -1.38
C 1.60 1.08 -1.55
N 2.37 0.53 -0.65
O 1.53 -0.21 0.17
H -0.77 -0.98 2.73
H -1.81 0.26 2.22
H -0.63 1.02 -1.95
H 2.04 1.71 -2.31

13
NS(=O)(=O)c1ccno1 conformer 3, 1.46 kcal/mol
N -0.65 0.03 -2.31
S -1.26 -0.35 -0.87
O -2.30 0.57 -0.58
O -1.46 -1.76 -0.84
C 0.04 -0.02 0.28
C 0.10 -0.15 1.63
C 1.42 0.28 1.93
N 2.08 0.64 0.86
O 1.20 0.45 -0.20
H 0.09 -0.57 -2.63
H -0.48 1.02 -2.45
H -0.67 -0.49 2.30
H 1.90 0.35 2.89

13
NS(=O)(=O)c1ccno1 conformer 4, 2.15 kcal/mol
N -1.65 -0.44 1.22
S -0.55 0.76 1.23
O -1.20 1.97 0.91
O 0.26 0.62 2.39
C 0.43 0.30 -0.15
C 0.36 -0.72 -1.04
C 1.47 -0.48 -1.89
N 2.14 0.59 -1.53
O 1.47 1.10 -0.42
H -2.59 -0.10 1.04
H -1.58 -1.04 2.04
H -0.37 -1.51 -1.07
H 1.81 -1.04 -2.74

NS(=O)(=O)c1ccns1

1: H10-N1-S2-O3 179°; N1-S2-C5-C6 -91° | 0.00
2: H10-N1-S2-O3 132°; N1-S2-C5-C6 -94° | 0.11
3: H10-N1-S2-O3 131°; N1-S2-C5-C6 1° | 1.46
4: H10-N1-S2-O3 -42°; N1-S2-C5-C6 0° | 2.62

13
NS(=O)(=O)c1ccns1 conformer 1, 0.00 kcal/mol
N -1.43 0.18 -1.88
S -1.16 1.01 -0.51
O -2.25 0.73 0.35
O -0.80 2.33 -0.91
C 0.27 0.31 0.23
C 0.31 -0.71 1.14
C 1.66 -1.00 1.47
N 2.58 -0.27 0.86
S 1.85 0.82 -0.13
H -0.73 0.31 -2.60
H -1.70 -0.78 -1.74
H -0.56 -1.19 1.56
H 1.98 -1.76 2.16

13
NS(=O)(=O)c1ccns1 conformer 2, 0.11 kcal/mol
N 0.36 -2.09 -0.82
S -0.80 -1.30 0.03
O -0.68 -1.70 1.39
O -2.01 -1.39 -0.71
C -0.29 0.38 -0.05
C 0.47 1.05 0.87
C 0.65 2.38 0.44
N 0.08 2.72 -0.70
S -0.72 1.43 -1.31
H -0.01 -2.51 -1.66
H 0.90 -2.71 -0.24
H 0.86 0.61 1.78
H 1.21 3.14 0.98

13
NS(=O)(=O)c1ccns1 conformer 3, 1.46 kcal/mol
N 1.71 0.54 1.13
S 1.53 0.05 -0.42
O 2.15 -1.23 -0.56
O 1.86 1.14 -1.27
C -0.20 -0.20 -0.54
C -1.16 0.00 0.42
C -2.44 -0.31 -0.12
N -2.46 -0.72 -1.37
S -0.94 -0.74 -1.98
H 2.05 1.49 1.19
H 2.25 -0.12 1.67
H -0.96 0.35 1.42
H -3.37 -0.24 0.43

13
NS(=O)(=O)c1ccns1 conformer 4, 2.62 kcal/mol
N -0.82 -1.88 -0.91
S -1.35 -0.94 0.29
O -1.27 -1.70 1.49
O -2.57 -0.35 -0.15
C -0.18 0.37 0.44
C 0.96 0.58 -0.28
C 1.61 1.76 0.18
N 1.02 2.40 1.17
S -0.35 1.61 1.60
H -0.00 -2.44 -0.70
H -0.90 -1.51 -1.84
H 1.32 -0.05 -1.08
H 2.53 2.16 -0.22